**Bonds broken and formed, calculated (isolated molecules, 298.15 K, bond dissociation enthalpies in kJ/mol, from a machine-learned potential, ±2 kJ/mol)**

COC(=O)CC=CC(=O)O + ammonia, N -> CON + O=CCC=CC(=O)O; broken O-C in COC(=O)CC=CC(=O)O 421.1, N-H in ammonia, N 448.6; formed O-N in CON 231.3, C-H in O=CCC=CC(=O)O 375.4; ΔH 869.7 - 606.7 = 263.0 kJ/mol

CS(=O)(=O)CNC(=O)CN + chloromethane, CCl -> CNC(=O)CN + CS(=O)(=O)CCl; broken N-C in CS(=O)(=O)CNC(=O)CN 423.7, C-Cl in chloromethane, CCl 349.7; formed N-C in CNC(=O)CN 402.2, C-Cl in CS(=O)(=O)CCl 344.8; ΔH 773.4 - 747.0 = 26.4 kJ/mol

CSC(Cc1ccc(Cl)cc1)C(=O)O + chlorine, ClCl -> ClCc1ccc(Cl)cc1 + CSC(Cl)C(=O)O; broken C-C in CSC(Cc1ccc(Cl)cc1)C(=O)O 265.8, Cl-Cl in chlorine, ClCl 242.0; formed C-Cl in ClCc1ccc(Cl)cc1 297.4, C-Cl in CSC(Cl)C(=O)O 273.3; ΔH 507.8 - 570.7 = -62.9 kJ/mol